## Calculated conformers (gas phase, atoms numbered as in the SMILES, hydrogens last, ±0.4 kJ/mol)

### C[Si](C)(C)[C@]1(S(=O)(=O)Nc2nc[nH]n2)NC[C@](N)(/C=C/F)[C@@H]1Cl

conformer,shape,ΔE (kJ/mol)
1,C1-Si2-C5-S6 75°; Si2-C5-S6-O7 87°; C5-S6-N9-C10 -106°; S6-N9-C10-N11 -122°; C16-C17-N18-H39 60°,0.0
2,C1-Si2-C5-S6 77°; Si2-C5-S6-O7 -159°; C5-S6-N9-C10 -90°; S6-N9-C10-N11 -141°; C16-C17-N18-H39 170°; hydrogen bond N15-H···N14 2.13 Å,2.4
3,C1-Si2-C5-S6 -164°; Si2-C5-S6-O7 -48°; C5-S6-N9-C10 -93°; S6-N9-C10-N11 -164°; C16-C17-N18-H39 161°,7.4
4,C1-Si2-C5-S6 78°; Si2-C5-S6-O7 -52°; C5-S6-N9-C10 -111°; S6-N9-C10-N11 54°; C16-C17-N18-H39 159°,10.3
5,C1-Si2-C5-S6 59°; Si2-C5-S6-O7 -64°; C5-S6-N9-C10 93°; S6-N9-C10-N11 -41°; C16-C17-N18-H39 -66°; hydrogen bond N15-H···N11 2.07 Å,15.6

### C[Si](C)(C)[C@]1(S(=O)(=O)Nc2nc[nH]n2)NC[C@](N)(/C=C\F)[C@@H]1Cl

conformer,shape,ΔE (kJ/mol)
1,C1-Si2-C5-S6 76°; Si2-C5-S6-O7 -159°; C5-S6-N9-C10 -92°; S6-N9-C10-N11 49°; C16-C17-N18-H39 -71°; hydrogen bond N15-H···N11 2.11 Å,0.0
2,C1-Si2-C5-S6 55°; Si2-C5-S6-O7 -68°; C5-S6-N9-C10 84°; S6-N9-C10-N11 158°; C16-C17-N18-H39 -176°,4.9
3,C1-Si2-C5-S6 54°; Si2-C5-S6-O7 160°; C5-S6-N9-C10 81°; S6-N9-C10-N11 162°; C16-C17-N18-H39 48°,11.5
4,C1-Si2-C5-S6 -64°; Si2-C5-S6-O7 169°; C5-S6-N9-C10 -120°; S6-N9-C10-N11 -131°; C16-C17-N18-H39 -177°,14.5
5,C1-Si2-C5-S6 61°; Si2-C5-S6-O7 -63°; C5-S6-N9-C10 -110°; S6-N9-C10-N11 -122°; C16-C17-N18-H39 52°,14.6

### C[Si](C)(C)[C@]1(S(C)(=O)=O)COCSC1

conformer,shape,ΔE (kJ/mol)
1,C1-Si2-C5-S6 -161°; Si2-C5-S6-C7 -161°; Si2 on C5 equatorial; S6 on C5 axial,0.0
2,C1-Si2-C5-S6 32°; Si2-C5-S6-C7 168°; Si2 on C5 axial; S6 on C5 equatorial,10.9
3,C1-Si2-C5-S6 155°; Si2-C5-S6-C7 -78°; Si2 on C5 axial; S6 on C5 equatorial,15.3
4,C1-Si2-C5-S6 -161°; Si2-C5-S6-C7 -166°,16.3
5,C1-Si2-C5-S6 -36°; Si2-C5-S6-C7 -52°; Si2 on C5 axial; S6 on C5 equatorial,23.8

### C[Si](C)(C)[C@]1(S(N)(=O)=O)CC[C@](CCl)(NC(=O)c2ncn[nH]2)C1

conformer,shape,ΔE (kJ/mol)
1,C1-Si2-C5-S6 -79°; Si2-C5-S6-N7 -74°; C5-S6-N7-H33 104°; C11-C12-C13-Cl14 -65°; C11-C12-N15-C16 -62°,0.0
2,C1-Si2-C5-S6 160°; Si2-C5-S6-N7 172°; C5-S6-N7-H33 -101°; C11-C12-C13-Cl14 175°; C11-C12-N15-C16 -60°,2.3
3,C1-Si2-C5-S6 -41°; Si2-C5-S6-N7 74°; C5-S6-N7-H33 -99°; C11-C12-C13-Cl14 -63°; C11-C12-N15-C16 -54°,4.4
4,C1-Si2-C5-S6 36°; Si2-C5-S6-N7 172°; C5-S6-N7-H33 123°; C11-C12-C13-Cl14 -65°; C11-C12-N15-C16 -64°,5.0
5,C1-Si2-C5-S6 -44°; Si2-C5-S6-N7 -50°; C5-S6-N7-H33 117°; C11-C12-C13-Cl14 60°; C11-C12-N15-C16 -172°,10.5

### C[Si](C)(C)[C@]1(S(N)(=O)=O)NC[C@H](S(N)(=O)=O)[C@@]2(O)CCC[C@H](F)[C@@H]21

conformer,shape,ΔE (kJ/mol)
1,C1-Si2-C5-S6 -40°; Si2-C5-S6-N7 -172°; C5-S6-N7-H34 80°; C11-C12-S13-N14 -54°; C12-S13-N14-H40 -78°; Si2 on C5 axial; S6 on C5 equatorial; S13 on C12 equatorial; O18 on C17 axial; C19 on C17 equatorial; C22 on C24 equatorial; C12 on C17 equatorial; O18 on C17 axial; F23 on C22 axial; C5 on C24 equatorial,0.0
2,C1-Si2-C5-S6 -66°; Si2-C5-S6-N7 171°; C5-S6-N7-H34 117°; C11-C12-S13-N14 -60°; C12-S13-N14-H40 -84°; hydrogen bond O18-H···N10 2.14 Å,6.9
3,C1-Si2-C5-S6 48°; Si2-C5-S6-N7 -68°; C5-S6-N7-H34 99°; C11-C12-S13-N14 42°; C12-S13-N14-H40 -114°; hydrogen bond N10-H···O18 2.27 Å; hydrogen bond O18-H···O15 2.02 Å,13.8
4,C1-Si2-C5-S6 164°; Si2-C5-S6-N7 -69°; C5-S6-N7-H34 100°; C11-C12-S13-N14 156°; C12-S13-N14-H40 116°; hydrogen bond O18-H···O16 2.00 Å,15.9

### C[Si](C)(C)[C@]1(S(N)(=O)=O)NC[C@@H](S(N)(=O)=O)[C@]2(O)CCC[C@@H](F)[C@H]21

conformer,shape,ΔE (kJ/mol)
1,C1-Si2-C5-S6 51°; Si2-C5-S6-N7 165°; C5-S6-N7-H34 69°; C11-C12-S13-N14 -42°; C12-S13-N14-H40 111°; Si2 on C5 equatorial; S6 on C5 axial; S13 on C12 equatorial; O18 on C17 axial; C19 on C17 equatorial; C22 on C24 equatorial; C12 on C17 equatorial; O18 on C17 axial; F23 on C22 axial; C5 on C24 equatorial; hydrogen bond N10-H···O8 2.23 Å; hydrogen bond O18-H···O15 1.94 Å,0.0
2,C1-Si2-C5-S6 61°; Si2-C5-S6-N7 -74°; C5-S6-N7-H34 -122°; C11-C12-S13-N14 66°; C12-S13-N14-H40 -79°; Si2 on C5 equatorial; S6 on C5 axial; S13 on C12 equatorial; O18 on C17 axial; C19 on C17 equatorial; C22 on C24 equatorial; C12 on C17 equatorial; O18 on C17 axial; F23 on C22 axial; C5 on C24 equatorial; hydrogen bond N14-H···O18 2.09 Å; hydrogen bond O18-H···O9 1.81 Å,2.6
3,C1-Si2-C5-S6 172°; Si2-C5-S6-N7 163°; C5-S6-N7-H34 58°; C11-C12-S13-N14 53°; C12-S13-N14-H40 85°; Si2 on C5 equatorial; S6 on C5 axial; S13 on C12 equatorial; O18 on C17 axial; C19 on C17 equatorial; C22 on C24 equatorial; C12 on C17 equatorial; O18 on C17 axial; F23 on C22 axial; C5 on C24 equatorial,5.9
4,C1-Si2-C5-S6 55°; Si2-C5-S6-N7 177°; C5-S6-N7-H34 -72°; C11-C12-S13-N14 -44°; C12-S13-N14-H40 -122°; hydrogen bond N10-H···O8 2.30 Å; hydrogen bond O18-H···O15 1.93 Å,8.2
5,C1-Si2-C5-S6 174°; Si2-C5-S6-N7 -75°; C5-S6-N7-H34 -123°; C11-C12-S13-N14 -72°; C12-S13-N14-H40 126°; Si2 on C5 equatorial; S6 on C5 axial; S13 on C12 equatorial; O18 on C17 axial; C19 on C17 equatorial; C22 on C24 equatorial; C12 on C17 equatorial; O18 on C17 axial; F23 on C22 axial; C5 on C24 equatorial; hydrogen bond O18-H···O9 1.84 Å,22.1